Conformers (calculated, isolated molecules, atoms numbered as in the SMILES, hydrogens last, from a machine-learned potential, ±0.004 eV)

C=C/C=C(/C(=O)Br)c1ccco1:

conformer,shape,energy above the lowest (eV)
1,C1-C2-C3-C4 -179°; C3-C4-C5-O6 170°; C3-C4-C8-C9 -158°,0.000
2,C1-C2-C3-C4 -180°; C3-C4-C5-O6 180°; C3-C4-C8-C9 180°,0.005
3,C1-C2-C3-C4 176°; C3-C4-C5-O6 166°; C3-C4-C8-C9 -49°,0.040
4,C1-C2-C3-C4 30°; C3-C4-C5-O6 170°; C3-C4-C8-C9 -137°,0.208
5,C1-C2-C3-C4 -30°; C3-C4-C5-O6 -4°; C3-C4-C8-C9 -80°,0.228

C=C/C=C(\C(=O)Br)c1ccco1:

conformer,shape,energy above the lowest (eV)
1,C1-C2-C3-C4 178°; C3-C4-C5-O6 53°; C3-C4-C8-C9 -168°,0.000
2,C1-C2-C3-C4 179°; C3-C4-C5-O6 43°; C3-C4-C8-C9 35°,0.032
3,C1-C2-C3-C4 -37°; C3-C4-C5-O6 114°; C3-C4-C8-C9 -178°,0.149
4,C1-C2-C3-C4 -37°; C3-C4-C5-O6 110°; C3-C4-C8-C9 -20°,0.238